## Proton affinities (calculated, isolated molecules, 298.15 K, machine-learned potential, ±0.03 eV)

### CP(C)N(C(=O)C1Oc2nnoc2C1(S)C=NO)c1nnsn1

ion formed	atom	proton affinity (eV)
C[PH+](C)N(C(=O)C1Oc2nnoc2C1(S)C=NO)c1nnsn1	P	9.471
CP(C)N(C(=[OH+])C1Oc2nnoc2C1(S)C=NO)c1nnsn1	O	9.104
CP(C)N(C(=O)C1Oc2nnoc2C1(S)C=[NH+]O)c1nnsn1	N	9.049
CP(C)N(C(=O)C1Oc2nnoc2C1(S)C=NO)c1nsn[nH+]1	N	9.015
CP(C)N(C(=O)C1Oc2nnoc2C1(S)C=NO)c1nns[nH+]1	N	8.729
CP(C)N(C(=O)C1Oc2[nH+]noc2C1(S)C=NO)c1nnsn1	N	8.587
CP(C)N(C(=O)C1Oc2n[nH+]oc2C1(S)C=NO)c1nnsn1	N	8.525
CP(C)N(C(=O)C1Oc2nnoc2C1(S)C=NO)c1n[nH+]sn1	N	8.342
CP(C)N(C(=O)C1Oc2nnoc2C1([SH2+])C=NO)c1nnsn1	S	8.127

### CP(C)N(C(=O)c1cccc(N)c1)c1nncc2[nH]nnc12

ion formed	atom	proton affinity (eV)
CP(C)N(C(=O)c1cccc(N)c1)c1[nH+]ncc2[nH]nnc12	N	10.198
C[PH+](C)N(C(=O)c1cccc(N)c1)c1nncc2[nH]nnc12	P	10.185
CP(C)N(C(=O)c1cccc(N)c1)c1n[nH+]cc2[nH]nnc12	N	9.798
CP(C)N(C(=[OH+])c1cccc(N)c1)c1nncc2[nH]nnc12	O	9.770
CP(C)N(C(=O)c1cccc(N)c1)c1nncc2[nH]n[nH+]c12	N	9.528
CP(C)N(C(=O)c1cccc([NH3+])c1)c1nncc2[nH]nnc12	N	9.177
CP(C)N(C(=O)c1cccc(N)c1)c1nncc2[nH][nH+]nc12	N	8.546

### CP(C)N(CCO)C(=O)C1CNCC(CO)(C(N)=O)C1

ion formed	atom	proton affinity (eV)
CP(C)N(CCO)C(=O)C1C[NH2+]CC(CO)(C(N)=O)C1	N	10.491
C[PH+](C)N(CCO)C(=O)C1CNCC(CO)(C(N)=O)C1	P	10.164
CP(C)N(CCO)C(=[OH+])C1CNCC(CO)(C(N)=O)C1	O	9.997

### CP(C)N(N)c1cccnc1

ion formed	atom	proton affinity (eV)
CP(C)N(N)c1ccc[nH+]c1	N	10.243
C[PH+](C)N(N)c1cccnc1	P	9.902
CP(C)[NH+](N)c1cccnc1	N	9.379
CP(C)N([NH3+])c1cccnc1	N	9.180

### CP(C)N(O)c1cnno1

ion formed	atom	proton affinity (eV)
CP(C)N(O)c1c[nH+]no1	N	8.942
CP(C)N(O)c1cn[nH+]o1	N	8.923